## Vibrations (calculated, gas phase, harmonic)

### C#C[C@H]1SCC[C@H]([Si](C)(C)C)[C@@H]1/C(COC1CC1)=N\O, C15H25NO2SSi

Frequencies (harmonic, cm-1): 34, 47, 51, 61, 76, 81, 94, 115, 130, 139, 145, 159, 165, 173, 183, 194, 211, 215, 222, 231, 243, 259, 268, 318, 326, 342, 377, 386, 419, 449, 452, 458, 475, 485, 568, 619, 626, 647, 650, 670, 676, 682, 695, 698, 701, 763, 770, 776, 790, 830, 833, 857, 861, 866, 872, 907, 914, 956, 980, 993, 998, 1008, 1023, 1040, 1049, 1077, 1084, 1115, 1124, 1134, 1143, 1179, 1201, 1207, 1228, 1235, 1244, 1267, 1279, 1283, 1284, 1291, 1299, 1312, 1326, 1340, 1364, 1377, 1384, 1401, 1440, 1453, 1460, 1461, 1464, 1467, 1474, 1476, 1483, 1492, 1508, 1513, 1682, 2169, 3017, 3020, 3022, 3024, 3027, 3028, 3028, 3053, 3069, 3076, 3100, 3102, 3104, 3106, 3106, 3109, 3125, 3137, 3143, 3147, 3154, 3238, 3251, 3459, 3840
Zero-point energy: 984 kJ/mol
Entropy at 298.15 K (vibrations below 60 cm^-1 counted as 60): 675.7 J/(mol K)
Rotational constants (GHz): 0.327, 0.263, 0.232

### CS(=O)(=O)COC(=N)CF, C4H8FNO3S

Frequencies (harmonic, cm-1): 41, 60, 97, 128, 185, 205, 253, 260, 298, 344, 370, 465, 486, 527, 567, 658, 710, 757, 885, 894, 971, 983, 1007, 1035, 1056, 1124, 1135, 1187, 1268, 1287, 1325, 1352, 1355, 1386, 1445, 1455, 1470, 1477, 1500, 1745, 3064, 3077, 3084, 3136, 3168, 3173, 3191, 3523
Zero-point energy: 354 kJ/mol
Entropy at 298.15 K (vibrations below 60 cm^-1 counted as 60): 430.4 J/(mol K)
Rotational constants (GHz): 2.641, 0.624, 0.600

### C/C=C/c1cccc(N)c1, C9H11N

Frequencies (harmonic, cm-1): 31, 118, 132, 196, 224, 271, 287, 319, 371, 448, 451, 536, 582, 623, 657, 696, 770, 780, 820, 874, 890, 937, 979, 988, 998, 1014, 1066, 1093, 1127, 1140, 1185, 1198, 1284, 1331, 1336, 1354, 1359, 1418, 1488, 1497, 1503, 1532, 1636, 1654, 1669, 1711, 3029, 3088, 3118, 3138, 3154, 3174, 3174, 3184, 3201, 3564, 3665
Zero-point energy: 467 kJ/mol
Entropy at 298.15 K (vibrations below 60 cm^-1 counted as 60): 403.1 J/(mol K)
Rotational constants (GHz): 2.756, 0.751, 0.593